# Bond strengths (calculated, gas phase, 298.15 K, machine-learned potential, ±2 kJ/mol)

## NS(=O)(=O)C1CCC1O

bond: radicals formed | bond dissociation enthalpy (kJ/mol)
N-S: [NH2] + O=[S](=O)C1CCC1O | 327.3
C-S: N[S](=O)=O + OC1[CH]CC1 | 330.2
C-O: NS(=O)(=O)C1[CH]CC1 + [OH] | 412.5
N-H: [NH]S(=O)(=O)C1CCC1O + [H] | 451.1
C-H: NS(=O)(=O)[C]1CCC1O + [H] | 423.5
C-H: NS(=O)(=O)C1[CH]CC1O + [H] | 418.0
C-H: NS(=O)(=O)C1C[CH]C1O + [H] | 421.4
C-H: NS(=O)(=O)C1CC[C]1O + [H] | 399.2
O-H: NS(=O)(=O)C1CCC1[O] + [H] | 443.4

## NS(=O)(=O)C1CCCC(C(=O)Nc2ncns2)S1

N-S: [NH2] + O=C(Nc1ncns1)C1CCCC([S](=O)=O)S1 | 321.9
C-S: N[S](=O)=O + O=C(Nc1ncns1)C1CCC[CH]S1 | 278.4
C-C: NS(=O)(=O)C1CCC[CH]S1 + O=[C]Nc1ncns1 | 362.1
C-N: NS(=O)(=O)C1CCCC([C]=O)S1 + [NH]c1ncns1 | 373.3
C-N: [NH]C(=O)C1CCCC(S(N)(=O)=O)S1 + [c]1ncns1 | 488.2
N-H: [NH]S(=O)(=O)C1CCCC(C(=O)Nc2ncns2)S1 + [H] | 447.8
C-H: NS(=O)(=O)[C]1CCCC(C(=O)Nc2ncns2)S1 + [H] | 374.9
C-H: NS(=O)(=O)C1[CH]CCC(C(=O)Nc2ncns2)S1 + [H] | 411.8
C-H: NS(=O)(=O)C1C[CH]CC(C(=O)Nc2ncns2)S1 + [H] | 417.8
C-H: NS(=O)(=O)C1CC[CH]C(C(=O)Nc2ncns2)S1 + [H] | 414.3
C-H: NS(=O)(=O)C1CCC[C](C(=O)Nc2ncns2)S1 + [H] | 359.9
N-H: NS(=O)(=O)C1CCCC(C(=O)[N]c2ncns2)S1 + [H] | 430.8
C-H: NS(=O)(=O)C1CCCC(C(=O)Nc2n[c]ns2)S1 + [H] | 473.4

## NS(=O)(=O)C1CCCC(NO)CNC1

N-S: [NH2] + O=[S](=O)C1CCCC(NO)CNC1 | 323.5
C-S: N[S](=O)=O + ONC1CCC[CH]CNC1 | 300.4
C-N: NS(=O)(=O)C1CCC[CH]CNC1 + [NH]O | 278.9
N-O: [NH]C1CCCC(S(N)(=O)=O)CNC1 + [OH] | 267.1
N-H: [NH]S(=O)(=O)C1CCCC(NO)CNC1 + [H] | 442.3
C-H: NS(=O)(=O)[C]1CCCC(NO)CNC1 + [H] | 392.0
C-H: NS(=O)(=O)C1[CH]CCC(NO)CNC1 + [H] | 396.2
C-H: NS(=O)(=O)C1C[CH]CC(NO)CNC1 + [H] | 396.1
C-H: NS(=O)(=O)C1CC[CH]C(NO)CNC1 + [H] | 410.6
C-H: NS(=O)(=O)C1CCC[C](NO)CNC1 + [H] | 373.2
N-H: NS(=O)(=O)C1CCCC([N]O)CNC1 + [H] | 340.8
O-H: NS(=O)(=O)C1CCCC(N[O])CNC1 + [H] | 313.7
C-H: NS(=O)(=O)C1CCCC(NO)[CH]NC1 + [H] | 383.6
N-H: NS(=O)(=O)C1CCCC(NO)C[N]C1 + [H] | 393.7
C-H: NS(=O)(=O)C1[CH]NCC(NO)CCC1 + [H] | 385.5

## NS(=O)(=O)C1CCCC1

N-S: [NH2] + O=[S](=O)C1CCCC1 | 324.3
C-S: N[S](=O)=O + [CH]1CCCC1 | 308.3
N-H: [NH]S(=O)(=O)C1CCCC1 + [H] | 442.7
C-H: NS(=O)(=O)[C]1CCCC1 + [H] | 403.4
C-H: NS(=O)(=O)C1[CH]CCC1 + [H] | 403.1
C-H: NS(=O)(=O)C1C[CH]CC1 + [H] | 407.4

## NS(=O)(=O)C1CCCC2CC21

N-S: [NH2] + O=[S](=O)C1CCCC2CC21 | 322.1
C-S: N[S](=O)=O + [CH]1CCCC2CC12 | 300.1
N-H: [NH]S(=O)(=O)C1CCCC2CC21 + [H] | 442.7
C-H: NS(=O)(=O)[C]1CCCC2CC12 + [H] | 390.5
C-H: NS(=O)(=O)C1[CH]CCC2CC21 + [H] | 407.3
C-H: NS(=O)(=O)C1C[CH]CC2CC21 + [H] | 410.7
C-H: NS(=O)(=O)C1CC[CH]C2CC21 + [H] | 396.9
C-H: NS(=O)(=O)C1CCC[C]2CC21 + [H] | 440.9
C-H: NS(=O)(=O)C1CCCC2[CH]C21 + [H] | 452.8
C-H: NS(=O)(=O)C1CCCC2C[C]21 + [H] | 444.5